A distorted molecule, computed positions (bohr) and forces (hartree/bohr, ±0.00018). Atoms in the order of the SMILES, hydrogens last

**S[C@@H]1CCC=C[C@H]1c1ccncc1**

Energy above the relaxed shape: 0.0351 hartree

atom x y z Fx Fy Fz
S1 1.290 -4.887 1.228 0.0015 0.0038 -0.0019
C2 1.799 -1.491 1.291 0.0396 0.0121 -0.0517
C3 3.207 -0.861 3.722 0.0042 0.0013 -0.0056
C4 4.013 1.904 3.721 0.0002 0.0004 0.0001
C5 1.912 3.604 2.869 -0.0007 -0.0007 0.0000
C6 -0.188 2.765 1.753 0.0009 0.0004 0.0006
C7 -0.672 0.019 1.143 0.0044 0.0017 -0.0066
C8 -1.889 -0.251 -1.422 -0.0005 0.0000 0.0001
C9 -0.824 0.872 -3.553 -0.0004 0.0005 -0.0010
C10 -1.970 0.534 -5.889 0.0004 0.0001 0.0007
N11 -4.076 -0.816 -6.241 -0.0003 -0.0003 -0.0003
C12 -5.093 -1.876 -4.192 0.0006 0.0001 0.0007
C13 -4.082 -1.655 -1.773 0.0002 0.0006 -0.0011
H14 0.089 -4.977 -0.997 -0.0001 0.0000 0.0003
H15 3.347 -0.837 -0.801 -0.0476 -0.0180 0.0651
H16 1.955 -1.227 5.324 -0.0012 -0.0002 -0.0007
H17 4.849 -2.089 3.930 -0.0005 0.0002 0.0000
H18 4.628 2.461 5.608 -0.0001 -0.0001 0.0004
H19 5.652 2.163 2.488 -0.0003 -0.0004 -0.0002
H20 2.125 5.612 3.201 0.0000 0.0004 0.0000
H21 -1.652 4.091 1.216 -0.0001 -0.0001 0.0000
H22 -1.972 -0.772 2.544 0.0008 -0.0011 0.0003
H23 0.868 2.010 -3.400 -0.0002 -0.0002 0.0002
H24 -1.163 1.387 -7.565 -0.0002 0.0000 0.0002
H25 -6.800 -2.959 -4.495 -0.0004 -0.0002 -0.0001
H26 -4.996 -2.568 -0.192 -0.0002 -0.0004 0.0005